**Computed conformers (isolated molecules, atoms numbered as in the SMILES, hydrogens last, machine-learned potential, ±0.004 eV)**

CC(C)(C)[N@]1[C@H]2CCN[C@H](C#N)C[C@H]21:

conformer	shape	relative energy (eV)
1	C1-C2-N5-C6 160°	0.000
2	C1-C2-N5-C6 158°	0.161
3	C1-C2-N5-C6 161°	0.239

CC(C)(C)[N@]1[C@H]2CCN[C@@H](C#N)C[C@H]21:

conformer	shape	relative energy (eV)
1	C1-C2-N5-C6 -85°	0.000
2	C1-C2-N5-C6 -85°	0.007
3	C1-C2-N5-C6 -83°	0.077
4	C1-C2-N5-C6 153°	0.112

CC(C)(C)[N@]1[C@H]2CCN[C@@H](C#N)C[C@@H]21:

conformer	shape	relative energy (eV)
1	C1-C2-N5-C6 45°	0.000
2	C1-C2-N5-C6 139°	0.068
3	C1-C2-N5-C6 -77°	0.110

O=C(O)Cc1cnco1:

conformer	shape	relative energy (eV)
1	O1-C2-O3-H10 0°; O1-C2-C4-C5 -4°; C2-C4-C5-C6 1°	0.000
2	O1-C2-O3-H10 0°; O1-C2-C4-C5 140°; C2-C4-C5-C6 118°	0.019
3	O1-C2-O3-H10 178°; O1-C2-C4-C5 -139°; C2-C4-C5-C6 113°	0.150
4	O1-C2-O3-H10 180°; O1-C2-C4-C5 -3°; C2-C4-C5-C6 -1°	0.235